Geometry, calculated (isolated molecules, Å, at the energy minimum)

28
C14H12N2
H -3.075 0.155 -1.605
C 1.887 -0.058 0.085
C 3.220 0.366 0.121
C 3.460 1.716 0.084
N 2.481 2.651 0.016
C -0.488 0.633 -0.025
C 1.478 -1.425 0.111
H -1.192 2.551 0.564
H -1.470 2.171 -1.107
H 4.461 2.119 0.108
H 4.032 -4.094 0.282
C -2.911 1.271 0.221
C 0.136 -1.708 0.064
H 4.027 -0.351 0.176
H -3.001 1.085 1.294
C -3.223 -0.012 -0.535
H -4.263 -0.308 -0.395
H -2.388 -2.003 -0.697
C 3.300 -3.326 0.233
H -3.626 2.055 -0.029
N 1.232 2.277 -0.016
C 2.456 -2.464 0.178
C -0.854 -0.694 -0.009
C -1.500 1.746 -0.100
H -2.602 -1.441 0.945
H -0.181 -2.743 0.078
C 0.906 0.955 0.016
C -2.300 -1.123 -0.058

Structure: C#Cc1cc2c(c3nnccc13)CCCC2

29
C13H15N
C 1.696 2.985 -0.088
H -3.642 -3.241 -0.098
H -1.018 2.617 -0.770
H -3.589 -1.588 -0.694
C 0.977 -3.188 -0.458
H 3.051 1.359 -0.533
C 1.257 -4.357 -0.587
H -1.373 -3.439 -0.254
H 1.480 3.125 -1.151
C -1.158 -0.177 -0.058
H 2.641 1.523 1.160
C 0.578 -1.827 -0.295
H 0.081 4.230 0.646
C -3.110 -2.297 -0.018
H 2.570 -1.078 -0.218
N -1.734 -2.511 -0.396
C -0.203 0.835 0.053
H 1.532 -5.375 -0.711
C 2.228 1.578 0.148
H 2.453 3.720 0.187
C 1.158 0.522 -0.005
C -0.673 2.262 0.206
C -0.799 -1.512 -0.241
H -3.214 -1.919 1.004
H -1.541 2.287 0.867
C 1.521 -0.811 -0.176
H 0.620 2.989 1.768
C 0.418 3.195 0.713
H -2.205 0.092 -0.002

Structure: C#Cc1cc2c(cc1NC)CCCC2

32
C16H12ClN3
N 2.787 3.874 -1.253
H -4.367 1.546 -3.260
C 3.165 2.899 -2.120
H -0.947 2.802 -1.898
C -1.701 0.298 -1.018
C -0.409 0.899 -1.076
C 1.486 3.674 -1.158
H -1.464 -4.042 3.528
H 1.575 0.874 -0.303
C -1.946 -0.733 -0.137
C -0.405 -3.834 3.420
H 1.916 -2.507 3.019
C -3.601 1.192 -2.615
H -0.296 1.674 -3.076
C -2.741 0.772 -1.878
H -2.930 -1.179 -0.100
C 0.356 -0.623 0.653
C 1.128 -2.133 2.379
C -0.929 -1.214 0.717
H 4.180 2.758 -2.445
C -0.193 2.030 -2.052
C -0.158 -2.723 2.453
C 1.379 -1.111 1.504
H -2.145 -2.721 1.678
H 0.027 -3.623 4.394
H 2.361 -0.661 1.451
H 0.792 4.240 -0.560
Cl 0.363 -5.360 2.863
N 2.187 2.123 -2.557
N 1.106 2.644 -1.932
C 0.586 0.437 -0.257
C -1.160 -2.270 1.634

Structure: C#Cc1cc2cc(CCl)ccc2cc1Cn1cncn1

42
C20H19FN2
C 1.908 1.331 -1.664
H 0.661 3.802 -1.745
C 0.886 0.592 -1.095
C 3.435 0.374 -0.038
H -3.923 0.700 0.957
N -0.482 -2.979 2.012
C -1.954 0.510 0.006
H 0.784 1.899 -3.369
H 3.723 -1.469 1.843
H 2.514 2.151 -3.535
C 2.432 -4.159 3.624
H -0.072 0.637 -1.584
H -4.097 -1.369 0.059
H -2.752 1.391 -1.797
C -2.948 1.178 0.961
C 1.069 -0.239 0.029
C 1.758 -2.248 1.943
H 2.401 4.044 -1.893
C 0.386 -2.084 1.509
C 1.512 3.693 -2.415
F 4.178 1.946 -1.600
C 2.098 -3.291 2.855
C -1.391 -0.795 0.549
H 4.444 0.274 0.336
H 1.351 4.333 -3.281
H -2.569 1.179 1.983
C -2.220 -1.797 1.065
C 3.173 1.221 -1.079
H -1.871 -0.113 -2.092
H -3.480 -0.158 -1.400
C -2.544 0.396 -1.403
H -4.034 -2.863 1.006
H -3.090 2.214 0.653
H -1.113 1.197 -0.042
C 0.004 -1.019 0.659
N -1.752 -2.875 1.728
H -4.173 -1.312 1.819
C -3.720 -1.823 0.969
H 2.700 -4.932 4.300
C 2.702 -1.379 1.498
C 1.677 2.234 -2.841
C 2.391 -0.392 0.512

Structure: C#Cc1cc2cc(F)c(CC)cc2c2c(C(C)C)c(C)nnc12